A distorted molecule, computed positions (Å), relaxed positions (Å), forces (eV/Å, ±0.009) and work on the way back, half of force times distance (eV). Atoms in the order of the SMILES, hydrogens last

N#CCC(=O)O/N=C\CCl

Positions:
N1 1.68 0.08 2.55
C2 0.50 0.35 2.38
C3 -0.97 0.74 2.19
C4 -1.30 0.71 0.66
O5 -2.52 1.15 0.43
O6 -0.41 0.12 -0.16
N7 -1.01 0.08 -1.46
C8 0.08 -0.47 -2.16
C9 1.52 -0.83 -1.54
Cl10 2.34 -1.64 -2.96
H11 -0.94 1.90 2.48
H12 -1.46 0.15 2.68
H13 -0.06 -0.34 -3.28
H14 1.94 -0.03 -1.15
H15 1.18 -1.72 -0.85

Relaxed positions:
N1 1.60 -0.04 2.44
C2 0.50 0.31 2.32
C3 -0.88 0.76 2.15
C4 -1.39 0.77 0.72
O5 -2.43 1.24 0.40
O6 -0.48 0.16 -0.09
N7 -0.91 0.12 -1.45
C8 0.02 -0.42 -2.13
C9 1.33 -0.91 -1.59
Cl10 2.32 -1.59 -2.89
H11 -1.00 1.76 2.55
H12 -1.54 0.11 2.73
H13 -0.19 -0.51 -3.19
H14 1.88 -0.10 -1.13
H15 1.17 -1.68 -0.84

Forces:
N1 -6.12 1.36 -0.89
C2 4.85 -1.11 0.84
C3 9.56 8.81 -6.75
C4 -6.42 1.43 1.32
O5 6.30 -2.15 0.09
O6 -2.10 1.26 1.78
N7 5.61 -2.68 -2.89
C8 -2.57 3.14 0.50
C9 -6.04 -5.96 -2.72
Cl10 0.17 0.71 1.01
H11 -0.79 -2.76 -0.31
H12 -6.43 -6.33 5.66
H13 0.17 -0.80 1.46
H14 2.29 3.04 1.70
H15 1.52 2.04 -0.81

Work:
N1 0.21
C2 0.00
C3 0.65
C4 0.37
O5 0.19
O6 0.16
N7 0.21
C8 0.16
C9 0.88
Cl10 0.05
H11 0.21
H12 0.53
H13 0.12
H14 -0.16
H15 0.03

Sum of the work: 3.61 eV. Energy above the relaxed shape: 3.59 eV